# Conformers (computed, isolated molecules, atoms numbered as in the SMILES, hydrogens last, ±0.4 kJ/mol)

## CC/C(CO)=C(/C#N)[C@H]1CCCC[C@H]1OC(=O)c1nnon1

{"conformer": "1", "shape": "C1-C2-C3-C4 -92°; C2-C3-C4-O5 -64°; C3-C4-O5-H30 -72°; C3-C6-C9-C10 130°; C13-C14-O15-C16 -136°; C6 on C9 equatorial; O15 on C14 axial", "relative_energy_kj_per_mol": 0.00}
{"conformer": "2", "shape": "C1-C2-C3-C4 -89°; C2-C3-C4-O5 -70°; C3-C4-O5-H30 -65°; C3-C6-C9-C10 -40°; C13-C14-O15-C16 -138°; C6 on C9 equatorial; O15 on C14 axial", "relative_energy_kj_per_mol": 7.35}
{"conformer": "3", "shape": "C1-C2-C3-C4 100°; C2-C3-C4-O5 -49°; C3-C4-O5-H30 176°; C3-C6-C9-C10 114°; C13-C14-O15-C16 -160°; C6 on C9 axial; O15 on C14 equatorial", "relative_energy_kj_per_mol": 11.13}
{"conformer": "4", "shape": "C1-C2-C3-C4 -50°; C2-C3-C4-O5 -47°; C3-C4-O5-H30 -75°; C3-C6-C9-C10 117°; C13-C14-O15-C16 -163°; C6 on C9 axial; O15 on C14 equatorial", "relative_energy_kj_per_mol": 13.03}
{"conformer": "5", "shape": "C1-C2-C3-C4 -86°; C2-C3-C4-O5 -59°; C3-C4-O5-H30 -178°; C3-C6-C9-C10 96°; C13-C14-O15-C16 -157°; C6 on C9 axial; O15 on C14 equatorial", "relative_energy_kj_per_mol": 14.33}

## CC/C(CO)=C(/C#N)[C@H]1CCCC[C@@H]1OC(=O)c1nnon1

{"conformer": "1", "shape": "C1-C2-C3-C4 -89°; C2-C3-C4-O5 -67°; C3-C4-O5-H30 -71°; C3-C6-C9-C10 111°; C13-C14-O15-C16 82°; C6 on C9 equatorial; O15 on C14 equatorial", "relative_energy_kj_per_mol": 0.00}
{"conformer": "2", "shape": "C1-C2-C3-C4 -174°; C2-C3-C4-O5 81°; C3-C4-O5-H30 74°; C3-C6-C9-C10 140°; C13-C14-O15-C16 142°; C6 on C9 equatorial; O15 on C14 equatorial", "relative_energy_kj_per_mol": 8.43}
{"conformer": "3", "shape": "C1-C2-C3-C4 -82°; C2-C3-C4-O5 -61°; C3-C4-O5-H30 -53°; C3-C6-C9-C10 -56°; C13-C14-O15-C16 143°; C6 on C9 equatorial; O15 on C14 equatorial; hydrogen bond O5-H···O17 2.24 Å", "relative_energy_kj_per_mol": 11.61}
{"conformer": "4", "shape": "C1-C2-C3-C4 -71°; C2-C3-C4-O5 -116°; C3-C4-O5-H30 -83°; C3-C6-C9-C10 -66°; C13-C14-O15-C16 130°; C6 on C9 equatorial; O15 on C14 equatorial", "relative_energy_kj_per_mol": 17.15}
{"conformer": "5", "shape": "C1-C2-C3-C4 -69°; C2-C3-C4-O5 -54°; C3-C4-O5-H30 -75°; C3-C6-C9-C10 -60°; C13-C14-O15-C16 94°; C6 on C9 equatorial; O15 on C14 equatorial", "relative_energy_kj_per_mol": 21.42}